Tautomeric equilibria (calculated, gas phase, 298.15 K, ±0.3 to 0.7 kcal/mol):

tautomer A,tautomer B,ΔH (A to B) (kcal/mol),ΔG (A to B) (kcal/mol),B at equilibrium (%)
CC(=O)Oc1ccc2nc(OC(C)=O)[nH]c2c1,C=C(O)Oc1ccc2nc(OC(=C)O)[nH]c2c1,45.4,46.8,<1
CC(=O)Oc1ccc2nc(OC(C)=O)[nH]c2c1,CC(=O)Oc1ccc2[nH]c(OC(C)=O)nc2c1,0.0,0.1,45
CC(=O)Oc1ccc2nc(OC(C)=O)[nH]c2c1,C=C(O)Oc1ccc2[nH]c(OC(=C)O)nc2c1,45.4,46.7,<1
CC(=O)Oc1ccc2nc(OC(C)=O)[nH]c2c1,C=C(O)Oc1ccc2nc(OC(C)=O)[nH]c2c1,24.2,24.7,<1
O=C1CC(C(F)(F)F)CN1S,OC1=CC(C(F)(F)F)CN1S,21.1,21.7,<1
Nc1ccc(Br)s1,N=C1CC=C(Br)S1,7.2,7.2,<1
COc1ccc2nc(N)[nH]c2c1,COc1ccc2[nH]c(N)nc2c1,-0.4,-0.5,68
COc1ccc2nc(N)[nH]c2c1,COc1ccc2[nH]c(=N)[nH]c2c1,6.3,5.8,<1
CC(=O)OCNC(=O)C(N)C1CC1,CC(=O)OCNC(O)C(=N)C1CC1,21.1,21.3,<1
CC(=O)OCNC(=O)C(N)C1CC1,CC(=O)OCNC(O)=C(N)C1CC1,19.6,20.0,<1
CC(=O)OCNC(=O)C(N)C1CC1,C=C(O)OCN=C(O)C(N)C1CC1,40.9,41.7,<1
CC(=O)OCNC(=O)C(N)C1CC1,C=C(O)OCNC(O)C(=N)C1CC1,45.9,46.5,<1
CS(=O)(=O)Cn1ncc2c(S)cnnc21,CS(=O)(=O)Cn1[nH]cc2c(=S)cnnc1-2,20.7,21.0,<1
CS(=O)(=O)Cn1ncc2c(S)cnnc21,CS(=O)(=O)Cn1ncc2c(=S)cn[nH]c21,-2.1,-1.6,93
NC(=O)c1nc2ccc(Cl)cc2[nH]1,NC(=O)c1nc2cc(Cl)ccc2[nH]1,0.1,0.1,45
NC(=O)c1nc2ccc(Cl)cc2[nH]1,NC(O)=C1N=c2ccc(Cl)cc2=N1,22.8,23.2,<1
NC(=O)c1nc2ccc(Cl)cc2[nH]1,N=C(O)c1nc2cc(Cl)ccc2[nH]1,12.3,12.8,<1
NC(=O)c1nc2ccc(Cl)cc2[nH]1,N=C(O)C1N=c2ccc(Cl)cc2=N1,50.7,50.7,<1
NC(=O)c1ccccc1F,N=C(O)c1ccccc1F,12.9,13.3,<1
COc1nc(C(C)=O)c[nH]1,COC1=NC(C(C)=O)C=N1,15.7,16.0,<1
COc1nc(C(C)=O)c[nH]1,C=C(O)c1cnc(OC)[nH]1,13.7,14.1,<1
COc1nc(C(C)=O)c[nH]1,COC1=NC(=C(C)O)C=N1,10.0,10.9,<1
COc1nc(C(C)=O)c[nH]1,C=C(O)C1C=NC(OC)=N1,27.3,28.3,<1
CP(C)CC(=O)C(O)[SiH3],CP(C)CC(O)C(=O)[SiH3],7.3,7.0,<1
CP(C)CC(=O)C(O)[SiH3],CP(C)CC(O)=C(O)[SiH3],10.9,9.7,<1
CP(C)CC(=O)C(O)[SiH3],CP(C)C=C(O)C(O)[SiH3],10.9,10.2,<1
C#CCC(=O)C(=O)Cc1ccc(OC)cc1,C#CCC(=O)C(O)=Cc1ccc(OC)cc1,-1.5,-0.8,79
C#CCC(=O)C(=O)Cc1ccc(OC)cc1,C#CC=C(O)C(O)=Cc1ccc(OC)cc1,5.4,6.1,<1
C#CCC(=O)C(=O)Cc1ccc(OC)cc1,C#CC=C(O)C(=O)Cc1ccc(OC)cc1,-0.8,-0.1,55
CC(=O)C(N)C(=O)OCC(N)=O,CC(O)C(=N)C(=O)OC=C(N)O,34.3,35.0,<1
CC(=O)C(N)C(=O)OCC(N)=O,C=C(O)C(N)=C(O)OCC(=N)O,42.9,43.9,<1
CC(=O)C(N)C(=O)OCC(N)=O,CC(=O)C(=N)C(O)OC=C(N)O,43.1,43.1,<1
CC(=O)C(N)C(=O)OCC(N)=O,CC(O)=C(N)C(=O)OC=C(N)O,27.9,27.5,<1